Bond strengths, calculated (isolated molecules, 298.15 K, from a machine-learned potential, ±0.5 kcal/mol):

C#CCS(=O)(=O)NCOC(C)=O

bond	radicals formed	bond dissociation enthalpy (kcal/mol)
C-S	C#C[CH2] + CC(=O)OCN[S](=O)=O	63.1
N-S	C#CC[S](=O)=O + CC(=O)OC[NH]	80.0
C-O	C#CCS(=O)(=O)N[CH2] + CC([O])=O	91.5
C-H	C#C[CH]S(=O)(=O)NCOC(C)=O + [H]	92.0
C-N	C#CCS([NH])(=O)=O + [CH2]OC(C)=O	95.6
C-C	C#CCS(=O)(=O)NCO[C]=O + [CH3]	96.3
C-H	C#CCS(=O)(=O)NCOC([CH2])=O + [H]	98.9
C-O	C#CCS(=O)(=O)NC[O] + C[C]=O	102.1
C-H	C#CCS(=O)(=O)N[CH]OC(C)=O + [H]	102.1
N-H	C#CCS(=O)(=O)[N]COC(C)=O + [H]	108.6
C-C	[C]#C + [CH2]S(=O)(=O)NCOC(C)=O	126.4
C-H	[C]#CCS(=O)(=O)NCOC(C)=O + [H]	134.2

C#CCCSCF

bond	radicals formed	bond dissociation enthalpy (kcal/mol)
C-C	C#C[CH2] + [CH2]SCF	72.7
C-S	C#CC[CH2] + FC[S]	74.8
C-S	C#CCC[S] + [CH2]F	75.6
C-H	C#C[CH]CSCF + [H]	88.0
C-H	C#CCCS[CH]F + [H]	95.8
C-H	C#CC[CH]SCF + [H]	96.2
C-F	C#CCCS[CH2] + [F]	104.7
C-C	[C]#C + [CH2]CSCF	124.0
C-H	[C]#CCCSCF + [H]	133.3

CC(C)COC(=O)CC(=O)O

bond	radicals formed	bond dissociation enthalpy (kcal/mol)
C-C	[CH2]C(=O)OCC(C)C + O=[C]O	87.2
C-C	CC(C)CO[C]=O + [CH2]C(=O)O	87.5
C-C	[CH3] + C[CH]COC(=O)CC(=O)O	89.3
C-C	C[CH]C + [CH2]OC(=O)CC(=O)O	89.9
C-O	[CH2]C(C)C + [O]C(=O)CC(=O)O	92.8
C-H	CC(C)COC(=O)[CH]C(=O)O + [H]	93.0
C-H	C[C](C)COC(=O)CC(=O)O + [H]	96.9
C-H	CC(C)[CH]OC(=O)CC(=O)O + [H]	99.3
C-O	CC(C)C[O] + O=[C]CC(=O)O	101.3
C-H	[CH2]C(C)COC(=O)CC(=O)O + [H]	102.0
C-O	CC(C)COC(=O)C[C]=O + [OH]	109.4
O-H	CC(C)COC(=O)CC([O])=O + [H]	110.7

NC(O)C[N+](=O)[O-]

bond	radicals formed	bond dissociation enthalpy (kcal/mol)
C-N	[CH2]C(N)O + O=[N+][O-]	62.7
C-N	[NH2] + O=[N+]([O-])C[CH]O	87.2
C-C	N[CH]O + [CH2][N+](=O)[O-]	88.0
C-O	N[CH]C[N+](=O)[O-] + [OH]	91.4
C-H	N[C](O)C[N+](=O)[O-] + [H]	92.8
C-H	NC(O)[CH][N+](=O)[O-] + [H]	98.9
N-H	[NH]C(O)C[N+](=O)[O-] + [H]	103.5
O-H	NC([O])C[N+](=O)[O-] + [H]	108.4

CC(=O)Nc1cnc(S(C)(=O)=O)nc1

bond	radicals formed	bond dissociation enthalpy (kcal/mol)
C-S	CC(=O)Nc1cnc([S](=O)=O)nc1 + [CH3]	74.2
C-S	CC(=O)Nc1cn[c]nc1 + C[S](=O)=O	75.2
C-N	C[C]=O + CS(=O)(=O)c1ncc([NH])cn1	84.9
C-C	[CH3] + CS(=O)(=O)c1ncc(N[C]=O)cn1	90.0
C-H	[CH2]C(=O)Nc1cnc(S(C)(=O)=O)nc1 + [H]	98.1
N-H	CC(=O)[N]c1cnc(S(C)(=O)=O)nc1 + [H]	99.5
C-H	[CH2]S(=O)(=O)c1ncc(NC(C)=O)cn1 + [H]	105.0
C-H	CC(=O)Nc1[c]nc(S(C)(=O)=O)nc1 + [H]	106.3
C-N	CC([NH])=O + CS(=O)(=O)c1nc[c]cn1	111.4

NC(=O)c1ccc(C(=O)O)nn1

bond	radicals formed	bond dissociation enthalpy (kcal/mol)
C-C	N[C]=O + O=C(O)c1cc[c]nn1	101.4
C-C	NC(=O)c1cc[c]nn1 + O=[C]O	102.7
C-N	[NH2] + O=[C]c1ccc(C(=O)O)nn1	106.7
C-O	NC(=O)c1ccc([C]=O)nn1 + [OH]	112.9
O-H	NC(=O)c1ccc(C([O])=O)nn1 + [H]	113.6
C-H	NC(=O)c1c[c]c(C(=O)O)nn1 + [H]	115.2
C-H	NC(=O)c1[c]cc(C(=O)O)nn1 + [H]	115.6
N-H	[NH]C(=O)c1ccc(C(=O)O)nn1 + [H]	117.7